Calculated heats of reaction (isolated molecules, 298.15 K, machine-learned potential, ±0.7 kcal/mol):

reaction                                                                      reaction enthalpy (kcal/mol)  Gibbs energy of reaction (kcal/mol)
CCC(=O)CC#N + CO -> N#CCC(=O)CCO + C                                          -6.7                          -4.1
N#CCC(O)(O)CF -> N#CCC(=O)CF + O                                              9.6                           -2.7
N#CCC(CS)=NO + O -> N#CCC(=O)CS + NO                                          12.2                          10.5
N#CCCC(=O)Cc1ccc(C(F)(F)F)cc1Cl + Cl -> N#CCCC(=O)Cc1ccc(C(F)(F)F)cc1 + ClCl  29.1                          28.1
N#Cc1ccc(CC(=O)CBr)cc1Cl + Cl -> N#Cc1ccc(CC(=O)CBr)cc1 + ClCl                27.1                          26.3
NC(=O)c1ccc(CC(=O)CC=O)cc1 -> N#Cc1ccc(CC(=O)CC=O)cc1 + O                     17.9                          6.4